## Reaction energies (calculated, gas phase, 298.15 K, machine-learned potential, ±0.03 eV)

reaction: reaction enthalpy (eV)
CC(C)(C)C1CCN(F)CC1 + chlorine, ClCl → CC(C)(CCl)C1CCN(F)CC1 + hydrogen chloride, Cl: -1.261
CC(C)(C)C1CCN(F)CC1 + chlorine, ClCl → CC(C)(C)C1CCN(F)CC1Cl + hydrogen chloride, Cl: -1.187
CNCSc1ccccc1 + chlorine, ClCl → CNCSc1cccc(Cl)c1 + hydrogen chloride, Cl: -1.266
CNCSc1ccccc1 + nitric acid, O[N+](=O)[O-] → CNCSc1cccc([N+](=O)[O-])c1 + water, O: -1.290